**Bond strengths, calculated (isolated molecules, 298.15 K, ±2 kJ/mol)**

CN(C)C(C)(C)CC=O

| bond | radicals formed | bond dissociation enthalpy (kJ/mol) |
| --- | --- | --- |
| C-H | [CH2]C(C)(CC=O)N(C)C + [H] | 426.9 |
| C-H | [CH2]N(C)C(C)(C)CC=O + [H] | 384.3 |
| C-H | CN(C)C(C)(C)[CH]C=O + [H] | 383.7 |
| C-H | CN(C)C(C)(C)C[C]=O + [H] | 373.0 |
| C-C | [CH2]C(C)(C)N(C)C + [CH]=O | 349.4 |
| C-C | C[C](CC=O)N(C)C + [CH3] | 332.8 |
| C-N | [CH3] + C[N]C(C)(C)CC=O | 319.8 |
| C-N | C[N]C + C[C](C)CC=O | 310.2 |
| C-C | C[C](C)N(C)C + [CH2]C=O | 307.1 |

CN(C)C(C)(C)CCO

| bond | radicals formed | bond dissociation enthalpy (kJ/mol) |
| --- | --- | --- |
| O-H | CN(C)C(C)(C)CC[O] + [H] | 450.8 |
| C-H | [CH2]C(C)(CCO)N(C)C + [H] | 427.0 |
| C-H | CN(C)C(C)(C)[CH]CO + [H] | 415.0 |
| C-O | [CH2]CC(C)(C)N(C)C + [OH] | 404.8 |
| C-H | [CH2]N(C)C(C)(C)CCO + [H] | 388.9 |
| C-H | CN(C)C(C)(C)C[CH]O + [H] | 385.6 |
| C-C | [CH2]C(C)(C)N(C)C + [CH2]O | 372.6 |
| C-C | C[C](C)N(C)C + [CH2]CO | 347.0 |
| C-C | C[C](CCO)N(C)C + [CH3] | 338.7 |
| C-N | C[N]C + C[C](C)CCO | 324.7 |
| C-N | [CH3] + C[N]C(C)(C)CCO | 322.2 |

CN(C)C(C)(C)CCl

| bond | radicals formed | bond dissociation enthalpy (kJ/mol) |
| --- | --- | --- |
| C-H | [CH2]C(C)(CCl)N(C)C + [H] | 426.2 |
| C-H | CN(C)C(C)(C)[CH]Cl + [H] | 404.7 |
| C-H | [CH2]N(C)C(C)(C)CCl + [H] | 381.1 |
| C-Cl | [CH2]C(C)(C)N(C)C + [Cl] | 352.6 |
| C-C | C[C](C)N(C)C + [CH2]Cl | 329.8 |
| C-N | [CH3] + C[N]C(C)(C)CCl | 314.7 |
| C-C | C[C](CCl)N(C)C + [CH3] | 314.4 |
| C-N | C[N]C + C[C](C)CCl | 299.4 |